## Conformers (calculated, gas phase, atoms numbered as in the SMILES, hydrogens last, ±0.1 kcal/mol)

### C[C@@H]1OCC[C@@H](Cl)[C@@H]1S(=O)(=O)c1cccnc1

conformer: shape, ΔE (kcal/mol)
- 1: C6-C8-S9-O10 -163°; C8-S9-C12-C13 -110°; C1 on C2 axial; Cl7 on C6 equatorial; S9 on C8 equatorial, 0.00
- 2: C6-C8-S9-O10 50°; C8-S9-C12-C13 -80°; C1 on C2 equatorial; Cl7 on C6 axial; S9 on C8 axial, 0.05
- 3: C6-C8-S9-O10 -164°; C8-S9-C12-C13 74°; C1 on C2 axial; Cl7 on C6 equatorial; S9 on C8 equatorial, 0.29
- 4: C6-C8-S9-O10 170°; C8-S9-C12-C13 80°; C1 on C2 equatorial; Cl7 on C6 axial; S9 on C8 axial, 0.66
- 5: C6-C8-S9-O10 -86°; C8-S9-C12-C13 117°; C1 on C2 equatorial; Cl7 on C6 axial; S9 on C8 axial, 0.67

### C[C@@H]1OCC[C@@H](Cl)[C@H]1S(=O)(=O)c1cccnc1

- 1: C6-C8-S9-O10 -148°; C8-S9-C12-C13 102°; C1 on C2 equatorial; Cl7 on C6 axial; S9 on C8 equatorial, 0.00
- 2: C6-C8-S9-O10 -165°; C8-S9-C12-C13 -103°; C1 on C2 equatorial; Cl7 on C6 axial; S9 on C8 equatorial, 0.60
- 3: C6-C8-S9-O10 -36°; C8-S9-C12-C13 -116°; C1 on C2 equatorial; Cl7 on C6 axial; S9 on C8 equatorial, 0.76
- 4: C6-C8-S9-O10 -36°; C8-S9-C12-C13 71°; C1 on C2 equatorial; Cl7 on C6 axial; S9 on C8 equatorial, 1.04
- 5: C6-C8-S9-O10 44°; C8-S9-C12-C13 110°, 4.18